Reaction enthalpies from bond strengths (calculated, gas phase, 298.15 K, bond dissociation enthalpies in kJ/mol, ±2 kJ/mol)

CCCC(OC(C)=O)OC(C)=O + ammonia (N) -> methylamine (CN) + CCC(OC(C)=O)OC(C)=O
Broken: C-C in CCCC(OC(C)=O)OC(C)=O 376.5, N-H in ammonia (N) 448.6
Formed: C-N in methylamine (CN) 352.4, C-H in CCC(OC(C)=O)OC(C)=O 426.9
ΔH = 825.1 - 779.3 = 45.8 kJ/mol